Enthalpies of isomers (calculated, gas phase, 298.15 K)

C8H7F3S2 (±0.02 eV):

isomer: ΔH relative to the lowest isomer listed (eV)
FC(F)(F)CSc1ccccc1S: 0.000
CSc1ccc(S)c(C(F)(F)F)c1: 0.135

C4H9ClOS2 (±0.008 eV):

C[S@](=O)CC[C@@H](S)Cl: 0.000
C[S@](=O)CC[C@H](S)Cl: 0.007

C10H7NO2 (±0.02 eV):

O=C(O)c1ccc2cnccc2c1: 0.000
O=[N+]([O-])c1cccc2ccccc12: 3.239

C12H14N2O (±0.03 eV):

Cc1ccc(CC(=O)N(C)CC#N)cc1: 0.000
C#Cc1cc(NC(C)=O)cc(N(C)C)c1: 1.441

C14H15NO (±0.011 eV):

CN(/C=C/c1ccccc1)Cc1ccco1: 0.000
CN(/C=C\c1ccccc1)Cc1ccco1: 0.161

C3H8OSi (±0.007 eV):

OC/C=C/[SiH3]: 0.000
OC/C=C\[SiH3]: 0.052

C17H26O (±0.012 eV):

C#C[C@H]1CC[C@H]2[C@@H](C1)C[C@@H]2C[C@@H]1CCCOCC1: 0.000
C#C[C@H]1CC[C@H]2[C@@H](C1)C[C@H]2C[C@H]1CCCOCC1: 0.052
C#C[C@H]1CC[C@H]2[C@@H](C1)C[C@@H]2C[C@H]1CCCOCC1: 0.196
C#C[C@H]1CC[C@H]2[C@H](C1)C[C@H]2C[C@@H]1CCCOCC1: 0.361

C8H13F2N (±0.02 eV):

CN(C)/C=C/[C@H]1C[C@@H]1C(F)F: 0.000
CN(C)/C(=C/C(F)F)C1CC1: 0.059